Conformers, computed (isolated molecules, atoms numbered as in the SMILES, hydrogens last, ±0.1 kcal/mol)

**CCO[C@@H]1CCC[C@H](C(=O)Nc2cc(/N=C/c3ccsn3)co2)C1**

conformer	shape	relative energy (kcal/mol)
1	C1-C2-O3-C4 -84°; C2-O3-C4-C5 -87°; C7-C8-C9-O10 100°; C8-C9-N11-C12 179°; C9-N11-C12-C13 0°; hydrogen bond N11-H···O3 1.84 Å	0.00
2	C1-C2-O3-C4 -174°; C2-O3-C4-C5 -160°; C7-C8-C9-O10 -158°; C8-C9-N11-C12 180°; C9-N11-C12-C13 -4°	0.33
3	C1-C2-O3-C4 -170°; C2-O3-C4-C5 -61°; C7-C8-C9-O10 2°; C8-C9-N11-C12 8°; C9-N11-C12-C13 120°; O3 on C4 axial; C9 on C8 axial	0.56
4	C1-C2-O3-C4 169°; C2-O3-C4-C5 -147°; C7-C8-C9-O10 111°; C8-C9-N11-C12 179°; C9-N11-C12-C13 0°; hydrogen bond N11-H···O3 1.98 Å	2.16
5	C1-C2-O3-C4 -176°; C2-O3-C4-C5 -67°; C7-C8-C9-O10 -26°; C8-C9-N11-C12 176°; C9-N11-C12-C13 2°	5.38

**CCO[C@@H]1CCC[C@@H](C(=O)Nc2nc(C(=O)OC)co2)[C@H]2C[C@@H]21**

conformer	shape	relative energy (kcal/mol)
1	C1-C2-O3-C4 86°; C2-O3-C4-C5 -152°; C7-C8-C9-O10 21°; C8-C9-N11-C12 -1°; C9-N11-C12-N13 4°	0.00
2	C1-C2-O3-C4 -179°; C2-O3-C4-C5 -82°; C7-C8-C9-O10 12°; C8-C9-N11-C12 -15°; C9-N11-C12-N13 -139°	0.05
3	C1-C2-O3-C4 -173°; C2-O3-C4-C5 -151°; C7-C8-C9-O10 38°; C8-C9-N11-C12 -179°; C9-N11-C12-N13 -150°	0.39
4	C1-C2-O3-C4 -175°; C2-O3-C4-C5 -159°; C7-C8-C9-O10 13°; C8-C9-N11-C12 -172°; C9-N11-C12-N13 159°	0.56